## Reaction energies, computed (isolated molecules, 298.15 K, from a machine-learned potential, ±3 kJ/mol)

| reaction | reaction enthalpy (kJ/mol) | ΔG (kJ/mol) |
| --- | --- | --- |
| CC(=O)NCOCO + ClCl (chlorine) → CC(=O)NC(Cl)OCO + Cl (hydrogen chloride) | -119.4 | -117.5 |